**Conformers, calculated (gas phase, atoms numbered as in the SMILES, hydrogens last, from a machine-learned potential, ±0.1 kcal/mol)**

C=C[C@H]1N[C@H]1C=O

conformer: shape | ΔE (kcal/mol)
1: C1-C2-C3-N4 140°; N4-C5-C6-O7 10° | 0.00
2: C1-C2-C3-N4 14°; N4-C5-C6-O7 -156° | 1.90
3: C1-C2-C3-N4 -120°; N4-C5-C6-O7 -160° | 3.32
4: C1-C2-C3-N4 -118°; N4-C5-C6-O7 -152° | 4.26

14
C=C[C@H]1N[C@H]1C=O conformer 1, 0.00 kcal/mol
C 1.822 -0.928 1.245
C 0.689 -0.342 0.857
C 0.002 -0.707 -0.394
N -1.455 -0.795 -0.449
C -0.811 0.292 -1.179
C -0.939 1.669 -0.653
O -1.395 1.923 0.440
H 2.303 -0.655 2.171
H 2.291 -1.696 0.645
H 0.223 0.418 1.473
H 0.502 -1.462 -0.987
H -1.835 -0.391 0.406
H -0.808 0.200 -2.257
H -0.590 2.473 -1.319

14
C=C[C@H]1N[C@H]1C=O conformer 2, 1.90 kcal/mol
C 1.881 -0.498 -0.771
C 1.211 0.580 -0.370
C -0.253 0.752 -0.529
N -1.041 -0.421 -0.870
C -1.251 0.206 0.448
C -0.805 -0.611 1.603
O -1.262 -0.478 2.713
H 2.950 -0.570 -0.634
H 1.363 -1.325 -1.235
H 1.733 1.408 0.095
H -0.556 1.697 -0.965
H -1.803 -0.176 -1.489
H -2.145 0.789 0.623
H -0.023 -1.353 1.380

14
C=C[C@H]1N[C@H]1C=O conformer 3, 3.32 kcal/mol
C 1.891 0.668 -0.003
C 1.075 0.152 -0.920
C -0.405 0.273 -0.873
N -1.175 -0.966 -0.822
C -1.210 -0.057 0.339
C -0.553 -0.600 1.556
O -0.772 -0.174 2.665
H 2.963 0.583 -0.096
H 1.505 1.187 0.866
H 1.480 -0.364 -1.783
H -0.818 1.070 -1.482
H -2.033 -0.876 -1.351
H -2.096 0.534 0.527
H 0.148 -1.429 1.376

14
C=C[C@H]1N[C@H]1C=O conformer 4, 4.26 kcal/mol
C -1.819 0.504 0.405
C -0.703 0.430 1.128
C 0.670 0.635 0.599
N 1.661 -0.440 0.636
C 1.161 0.032 -0.674
C 0.286 -0.881 -1.445
O 0.211 -0.872 -2.650
H -2.789 0.380 0.864
H -1.793 0.697 -0.659
H -0.769 0.259 2.198
H 1.110 1.593 0.850
H 1.191 -1.314 0.862
H 1.875 0.581 -1.270
H -0.293 -1.604 -0.843

COc1ccc(COC=O)cc1

1: C1-O2-C3-C4 180°; C5-C6-C7-O8 85°; C6-C7-O8-C9 86°; C7-O8-C9-O10 2° | 0.00
2: C1-O2-C3-C4 179°; C5-C6-C7-O8 -93°; C6-C7-O8-C9 86°; C7-O8-C9-O10 1° | 0.13
3: C1-O2-C3-C4 -179°; C5-C6-C7-O8 -81°; C6-C7-O8-C9 177°; C7-O8-C9-O10 0° | 0.71